Effects of one substituent, calculated (gas phase, 298.15 K, from a machine-learned potential, ±2 kJ/mol)

Bond dissociation enthalpy

| substituent | molecule | product | bond dissociation enthalpy (kJ/mol) |
| --- | --- | --- | --- |
| 4-methoxyphenyl | COc1ccc(CCC2CO2)cc1 | COc1ccc([CH]CC2CO2)cc1 + [H] | 371 |
| phenyl | c1ccc(CCC2CO2)cc1 | [CH](CC1CO1)c1ccccc1 + [H] | 371 |
| amino | NCCC1CO1 | N[CH]CC1CO1 + [H] | 379 |
| chloro | ClCCC1CO1 | Cl[CH]CC1CO1 + [H] | 410 |
| acetoxy | CC(=O)OCCC1CO1 | CC(=O)O[CH]CC1CO1 + [H] | 413 |
| fluoro | FCCC1CO1 | F[CH]CC1CO1 + [H] | 419 |
| fluoromethyl | FCCCC1CO1 | FC[CH]CC1CO1 + [H] | 421 |
| H | ethyloxirane (CCC1CO1) | [CH2]CC1CO1 + [H] | 426 |

| substituent | molecule | product | bond dissociation enthalpy (kJ/mol) |
| --- | --- | --- | --- |
| trifluoromethyl | C=CCC(Cl)CCC(F)(F)F | C=CC[CH]CCC(F)(F)F + [Cl] | 359 |
| methyl | C=CCC(Cl)CCC | C=CC[CH]CCC + [Cl] | 359 |
| H | C=CCC(Cl)CC | C=CC[CH]CC + [Cl] | 360 |
| benzyl | C=CCC(Cl)CCCc1ccccc1 | C=CC[CH]CCCc1ccccc1 + [Cl] | 361 |
| 4-aminophenyl | C=CCC(Cl)CCc1ccc(N)cc1 | C=CC[CH]CCc1ccc(N)cc1 + [Cl] | 363 |
| phenyl | C=CCC(Cl)CCc1ccccc1 | C=CC[CH]CCc1ccccc1 + [Cl] | 363 |
| acetyl | C=CCC(Cl)CCC(C)=O | C=CC[CH]CCC(C)=O + [Cl] | 364 |

Proton affinity

| substituent | molecule | product | proton affinity (kJ/mol) |
| --- | --- | --- | --- |
| trifluoromethoxy | OCCCC(=S)OCOC(F)(F)F | OCCCC(=[SH+])OCOC(F)(F)F | 848 |
| fluoromethyl | OCCCC(=S)OCCF | OCCCC(=[SH+])OCCF | 873 |
| allyl | C=CCCOC(=S)CCCO | C=CCCOC(=[SH+])CCCO | 880 |
| methyl | CCOC(=S)CCCO | CCOC(=[SH+])CCCO | 885 |
| H | COC(=S)CCCO | COC(=[SH+])CCCO | 886 |
| phenoxy | OCCCC(=S)OCOc1ccccc1 | OCCCC(=[SH+])OCOc1ccccc1 | 890 |
| isopropenyl | C=C(C)COC(=S)CCCO | C=C(C)COC(=[SH+])CCCO | 891 |
| cyclobutyl | OCCCC(=S)OCC1CCC1 | OCCCC(=[SH+])OCC1CCC1 | 897 |